# Conformers, calculated (gas phase, atoms numbered as in the SMILES, hydrogens last, machine-learned potential, ±0.004 eV)

## O=C(O)CCOC(=O)OCCc1ccccc1

conformer  shape                                                                                   ΔE (eV)
1          O1-C2-O3-H18 0°; O1-C2-C4-C5 28°; C2-C4-C5-O6 68°; C4-C5-O6-C7 81°; C5-O6-C7-O8 2°      0.000
2          O1-C2-O3-H18 0°; O1-C2-C4-C5 -1°; C2-C4-C5-O6 179°; C4-C5-O6-C7 -179°; C5-O6-C7-O8 -1°  0.011
3          O1-C2-O3-H18 -1°; O1-C2-C4-C5 -28°; C2-C4-C5-O6 -69°; C4-C5-O6-C7 -82°; C5-O6-C7-O8 0°  0.023
4          O1-C2-O3-H18 0°; O1-C2-C4-C5 31°; C2-C4-C5-O6 68°; C4-C5-O6-C7 81°; C5-O6-C7-O8 1°      0.029
5          O1-C2-O3-H18 0°; O1-C2-C4-C5 1°; C2-C4-C5-O6 -180°; C4-C5-O6-C7 180°; C5-O6-C7-O8 0°    0.035

## CN[C@@H](B(O)O)c1c(F)cccc1[C@H](O)NC#CN

conformer  shape                                                                                                                                                     ΔE (eV)
1          C1-N2-C3-B4 161°; N2-C3-B4-O5 -15°; C3-B4-O5-H25 1°; C3-B4-O6-H26 179°; N2-C3-C7-C8 105°; hydrogen bond O5-H···N2 2.15 Å                                  0.000
2          C1-N2-C3-B4 162°; N2-C3-B4-O5 -18°; C3-B4-O5-H25 2°; C3-B4-O6-H26 -1°; N2-C3-C7-C8 110°; hydrogen bond N2-H···N16 2.28 Å; hydrogen bond O5-H···N2 2.16 Å  0.005
3          C1-N2-C3-B4 71°; N2-C3-B4-O5 -19°; C3-B4-O5-H25 -179°; C3-B4-O6-H26 -8°; N2-C3-C7-C8 113°; hydrogen bond N16-H···N2 2.18 Å                                0.084
4          C1-N2-C3-B4 -178°; N2-C3-B4-O5 -171°; C3-B4-O5-H25 -180°; C3-B4-O6-H26 3°; N2-C3-C7-C8 129°; hydrogen bond O6-H···N2 2.24 Å                               0.180
5          C1-N2-C3-B4 70°; N2-C3-B4-O5 4°; C3-B4-O5-H25 179°; C3-B4-O6-H26 174°; N2-C3-C7-C8 95°; hydrogen bond N2-H···O15 2.17 Å                                   0.373

## CC(=O)O[C@@H]1CN(C(=O)O)CCO1

conformer  shape                                                                        ΔE (eV)
1          C1-C2-O4-C5 172°; C2-O4-C5-C6 -77°; C6-N7-C8-O9 13°; N7-C8-O10-H20 -177°     0.000
2          C1-C2-O4-C5 -175°; C2-O4-C5-C6 -158°; C6-N7-C8-O9 -173°; N7-C8-O10-H20 178°  0.074
3          C1-C2-O4-C5 -176°; C2-O4-C5-C6 -159°; C6-N7-C8-O9 7°; N7-C8-O10-H20 -178°    0.074
4          C1-C2-O4-C5 -178°; C2-O4-C5-C6 -86°; C6-N7-C8-O9 -173°; N7-C8-O10-H20 178°   0.117